Tautomers (computed, gas phase, 298.15 K, ±0.4 kcal/mol)

tautomer A: tautomer B, ΔH (A to B) (kcal/mol), ΔG (A to B) (kcal/mol), B at equilibrium (%)
CC(=O)C=CC=[N+]([O-])O: CC(=O)C=CC[N+](=O)[O-], -4.8, -4.7, >99
CC(O)=CC=C[N+](=O)[O-]: CC(=O)C=CC[N+](=O)[O-], -4.6, -4.8, >99
CC(=O)CC=C[N+](=O)[O-]: CC(=O)C=CC[N+](=O)[O-], -1.0, -0.7, 78
C=C(O)CC=C[N+](=O)[O-]: CC(=O)C=CC[N+](=O)[O-], -12.0, -12.3, >99